# Calculated conformers of C[S@@](=O)[C@@H](O)/C=C/C1CCC1 (isolated molecules, atoms numbered as in the SMILES, hydrogens last, from a machine-learned potential, ±0.4 kJ/mol)

conformer: shape, ΔE (kJ/mol)
- 1: C1-S2-C4-O5 -70°; S2-C4-O5-H16 -37°; S2-C4-C6-C7 -116°; C6-C7-C8-C9 -127°; hydrogen bond O5-H···O3 2.01 Å, 0.0
- 2: C1-S2-C4-O5 -71°; S2-C4-O5-H16 -36°; S2-C4-C6-C7 95°; C6-C7-C8-C9 126°; hydrogen bond O5-H···O3 2.01 Å, 0.8
- 3: C1-S2-C4-O5 -71°; S2-C4-O5-H16 -36°; S2-C4-C6-C7 94°; C6-C7-C8-C9 58°; hydrogen bond O5-H···O3 2.00 Å, 8.4